Relaxed molecules: calculated positions (Å); atoms in the order of the SMILES, hydrogens last

atom  x (Å)  y (Å)  z (Å)
N1    0.14   2.84   -1.47
C2    0.18   1.68   -1.56
C3    0.25   0.22   -1.62
C4    0.77   -0.36  -0.31
C5    -0.15  -0.03  0.87
N6    -1.48  -0.58  0.64
C7    0.47   -0.49  2.13
N8    0.93   -0.89  3.10
H9    0.90   -0.06  -2.44
H10   -0.75  -0.15  -1.82
H11   1.77   0.02   -0.10
H12   0.84   -1.44  -0.41
H13   -0.25  1.06   0.93
H14   -2.14  -0.22  1.31
H15   -1.46  -1.59  0.76

Bonds of each atom but hydrogen, with their lengths:
N1: C2 1.16
C2: N1 1.16, C3 1.46
C3: C2 1.46, C4 1.52, H9 1.08, H10 1.08
C4: C3 1.52, C5 1.53, H11 1.09, H12 1.09
C5: C4 1.53, N6 1.46, C7 1.48, H13 1.10
N6: C5 1.46, H14 1.01, H15 1.02
C7: C5 1.48, N8 1.15
N8: C7 1.15

Triple bonds: N1#C2, C7#N8

SMILES: N#CCC[C@@H](N)C#N

atom  x (Å)  y (Å)  z (Å)
C1    0.19   -0.19  -0.16
C2    -0.28  -1.08  -1.06
C3    -0.31  -0.89  -2.50
C4    -0.74  -1.79  -3.40
C5    -1.24  -3.14  -3.11
C6    -1.03  -4.23  -4.08
O7    -2.30  -3.60  -3.97
C8    0.83   1.07   -0.48
C9    1.14   2.05   0.41
C10   0.80   2.10   1.83
C11   1.72   2.65   2.73
C12   1.44   2.73   4.09
C13   0.22   2.27   4.57
C14   -0.72  1.73   3.69
C15   -0.43  1.65   2.33
H16   0.13   -0.45  0.89
H17   -0.68  -2.01  -0.67
H18   0.02   0.07   -2.88
H19   -0.73  -1.53  -4.45
H20   -1.38  -3.42  -2.08
H21   -0.48  -4.02  -4.99
H22   -0.99  -5.25  -3.72
H23   1.14   1.23   -1.50
H24   1.72   2.89   0.04
H25   2.67   3.02   2.36
H26   2.16   3.15   4.77
H27   -0.01  2.33   5.63
H28   -1.67  1.39   4.05
H29   -1.17  1.27   1.65

Bonds of each atom but hydrogen, with their lengths:
C1: C2 1.35, C8 1.45, H16 1.08
C2: C1 1.35, C3 1.45, H17 1.08
C3: C2 1.45, C4 1.34, H18 1.08
C4: C3 1.34, C5 1.47, H19 1.08
C5: C4 1.47, C6 1.47, O7 1.44, H20 1.08
C6: C5 1.47, O7 1.42, H21 1.08, H22 1.08
O7: C5 1.44, C6 1.42
C8: C1 1.45, C9 1.36, H23 1.08
C9: C8 1.36, C10 1.46, H24 1.09
C10: C9 1.46, C11 1.40, C15 1.40
C11: C10 1.40, C12 1.39, H25 1.08
C12: C11 1.39, C13 1.39, H26 1.08
C13: C12 1.39, C14 1.40, H27 1.09
C14: C13 1.40, C15 1.39, H28 1.07
C15: C10 1.40, C14 1.39, H29 1.07

Double bonds: C1=C2, C3=C4, C8=C9
Aromatic bonds: C10:C11, C10:C15, C11:C12, C12:C13, C13:C14, C14:C15

SMILES: C(=C/C=C\[C@@H]1CO1)/C=C\c1ccccc1